Geometry and vibrations (computed, isolated molecules, Å, at the energy minimum)

O=C[C@@]12C[C@@H](O)SC[C@H]3CC[C@]31NCS2, C10H15NO2S2

Harmonic vibrations (cm^-1): 72, 88, 113, 136, 173, 186, 218, 243, 250, 272, 292, 302, 321, 350, 353, 417, 438, 454, 490, 503, 539, 582, 657, 678, 690, 711, 754, 806, 824, 859, 889, 913, 935, 952, 962, 975, 987, 1042, 1049, 1060, 1076, 1106, 1119, 1134, 1161, 1163, 1182, 1212, 1235, 1241, 1252, 1266, 1274, 1286, 1293, 1296, 1317, 1324, 1370, 1381, 1406, 1417, 1466, 1470, 1482, 1496, 1502, 1506, 1759, 2924, 3031, 3044, 3057, 3066, 3073, 3078, 3080, 3082, 3108, 3136, 3149, 3155, 3515, 3827
Zero-point energy: 6.698 eV
Entropy at 298.15 K (vibrations below 60 cm^-1 counted as 60): 483.6 J/(mol K)
Rotational constants (GHz): 0.689, 0.485, 0.417

30
C10H15NO2S2
H 0.6184 2.5512 -1.3459
H 2.7923 1.3185 -1.2740
H 0.3459 -1.5236 -1.7414
C 1.0557 -1.6028 -0.9176
H 2.0985 0.2555 -2.5175
C 1.5271 -0.2583 -0.4046
H -1.4994 -0.6323 -1.2197
H -0.1701 1.1197 -2.0265
H -2.7568 -0.5673 -0.0202
C -1.4002 -2.1334 0.2889
H 2.2847 -0.4240 0.3605
H 1.9146 -2.1569 -1.2967
O -2.1171 -2.9243 -0.6425
H -1.7717 -2.2960 1.3032
S -0.7863 0.1994 2.3680
H 0.5968 2.5189 1.0870
C 0.6043 1.4658 -1.3415
C 0.4674 0.8006 0.0428
C -0.9453 0.4354 0.5537
S 0.3415 -2.6110 0.3968
O -1.4997 2.7866 0.2168
H -1.8471 -3.8371 -0.5156
H -2.8873 1.4546 0.8118
C -1.6789 -0.7034 -0.1454
C 1.9328 0.7110 -1.5426
C 0.9121 0.9625 2.3342
H 1.6193 0.1428 2.4388
C -1.8457 1.6671 0.5075
H 1.0111 1.6515 3.1667
N 1.0831 1.6294 1.0748

O=C[C@@]12C[C@]1([C@@H](C1CCCCC1)C(F)(F)F)C[C@@H]2CCC(F)F, C17H23F5O

Harmonic vibrations (cm^-1): 21, 35, 42, 46, 58, 67, 76, 82, 105, 111, 145, 153, 166, 194, 212, 239, 250, 252, 284, 295, 327, 335, 356, 368, 428, 442, 454, 459, 483, 493, 509, 535, 546, 556, 586, 625, 696, 713, 732, 795, 801, 804, 816, 841, 858, 867, 877, 909, 923, 938, 947, 967, 989, 998, 1011, 1022, 1040, 1055, 1067, 1072, 1080, 1088, 1098, 1105, 1116, 1124, 1140, 1148, 1162, 1177, 1183, 1190, 1208, 1230, 1244, 1260, 1264, 1271, 1282, 1296, 1297, 1312, 1319, 1332, 1340, 1348, 1355, 1370, 1381, 1384, 1390, 1394, 1395, 1399, 1405, 1418, 1423, 1446, 1450, 1483, 1490, 1491, 1492, 1494, 1498, 1500, 1512, 1514, 1745, 2910, 2992, 3016, 3019, 3022, 3025, 3025, 3039, 3047, 3056, 3060, 3062, 3069, 3077, 3078, 3078, 3081, 3084, 3098, 3115, 3124, 3142, 3213
Zero-point energy: 10.387 eV
Entropy at 298.15 K (vibrations below 60 cm^-1 counted as 60): 657.5 J/(mol K)
Rotational constants (GHz): 0.432, 0.143, 0.126

46
C17H23F5O
H -1.5681 -2.5651 -1.2824
F -2.8405 -0.9830 -3.5597
F -4.5286 0.2014 -4.2861
H 1.8377 1.7310 3.9752
C -4.0219 0.3338 -1.9959
C 1.8724 1.7216 2.8850
H 0.6172 -0.0299 2.7470
F 1.5253 -3.3988 0.1700
H -3.5774 -1.5159 -0.9495
H -3.3720 1.1826 -2.2161
C 1.6219 0.2801 0.8415
H -1.1510 -0.2317 1.6185
C -0.7189 -1.8977 -1.3511
C 1.5812 0.3138 2.3730
C -2.1077 -0.0615 -0.3670
H 2.9997 0.7700 -0.7450
H 4.0136 1.5831 2.8115
O -0.7511 1.6192 -2.4899
C 3.2990 2.1670 0.8705
H -5.0285 0.7180 -1.8352
H 0.8778 1.0026 0.4826
H 3.4126 3.2317 2.7465
C 3.2268 2.2171 2.3920
C -0.9626 -0.4134 -1.3076
H -1.9337 -1.7462 1.1315
C 1.2350 -1.0604 0.1745
C -4.0824 -0.5236 -3.2279
C -0.2308 -1.1670 -0.1569
H 1.0902 2.4030 2.5360
H 1.7830 -1.1256 -0.7701
H 0.0449 -2.2098 -2.0509
C -1.4091 -0.8604 0.7714
C -3.5219 -0.4389 -0.7651
C 1.6676 -2.3028 0.9292
F 2.9561 -2.2539 1.2946
H -2.0669 1.0071 -0.1512
H 2.5743 2.8725 0.4529
C 2.9865 0.7692 0.3481
H 3.7599 0.0704 0.6779
H -4.1786 -0.2456 0.0844
H 2.3333 -0.3699 2.7728
C -0.3387 0.5031 -2.2591
F 0.9474 -2.5091 2.0401
H -4.7299 -1.3952 -3.1241
H 4.2836 2.4824 0.5235
H 0.5731 0.1245 -2.7593

O=C[C@@]12CC[C@@H](CO)NCS[C@@H]1CC2, C10H17NO2S

Harmonic vibrations (cm^-1): 52, 81, 112, 126, 145, 168, 179, 231, 232, 260, 269, 284, 301, 331, 336, 393, 408, 494, 506, 526, 556, 620, 684, 737, 765, 786, 839, 887, 915, 924, 930, 944, 957, 980, 998, 1029, 1040, 1066, 1085, 1094, 1113, 1127, 1157, 1157, 1200, 1216, 1239, 1245, 1256, 1257, 1264, 1280, 1292, 1299, 1324, 1332, 1350, 1384, 1397, 1423, 1426, 1450, 1472, 1484, 1484, 1492, 1501, 1504, 1528, 1766, 2899, 2998, 3002, 3027, 3034, 3035, 3036, 3057, 3059, 3069, 3075, 3084, 3094, 3120, 3135, 3516, 3860
Zero-point energy: 7.240 eV
Entropy at 298.15 K (vibrations below 60 cm^-1 counted as 60): 487.2 J/(mol K)
Rotational constants (GHz): 0.922, 0.513, 0.397

31
C10H17NO2S
H 2.1237 -3.3422 2.7265
O 0.1920 -0.8350 -2.7565
O 1.7739 -2.4861 2.4772
C 1.6164 0.6764 1.4259
H -2.4569 1.6307 -2.1662
C 0.7658 -2.6777 1.4919
H -1.6558 -2.0954 0.4789
C -0.8599 -1.4834 0.0453
C -1.4303 1.9053 -1.9344
H -1.9995 2.8230 -0.0297
C -1.5039 -0.1992 -0.4813
C -0.0124 1.9741 -0.3311
C 0.4011 0.1638 -2.1096
H -0.1812 -0.8415 1.9812
H -0.0537 -3.2867 1.8814
H -2.0205 0.3174 0.3319
C -0.5968 0.8083 -1.1893
C -1.1888 2.8676 -0.7560
H 1.3526 0.7183 -2.2266
H -0.4551 -2.0419 -0.7995
H 2.1773 -1.0234 0.5213
N 1.3303 -0.4717 0.5831
S 0.2282 1.8306 1.4358
H -0.9377 2.2448 -2.8455
H 1.1783 -3.1810 0.6100
H 0.9184 2.3176 -0.7900
H 2.5028 1.1781 1.0384
C 0.2370 -1.3160 1.0892
H -2.2671 -0.5013 -1.2010
H -0.9645 3.9074 -0.9784
H 1.7863 0.4191 2.4771

O=C[C@@]12CC[C@@H](CO)NCS[C@H]1CC2, C10H17NO2S

Harmonic vibrations (cm^-1): 71, 106, 120, 137, 152, 164, 177, 220, 230, 249, 284, 314, 324, 333, 366, 401, 416, 453, 519, 553, 604, 612, 701, 708, 771, 780, 820, 874, 888, 905, 927, 933, 950, 977, 990, 1006, 1039, 1067, 1079, 1084, 1113, 1134, 1151, 1184, 1187, 1207, 1242, 1252, 1258, 1262, 1276, 1288, 1289, 1305, 1316, 1342, 1365, 1383, 1403, 1406, 1422, 1460, 1474, 1487, 1492, 1498, 1505, 1506, 1525, 1752, 2942, 2981, 3022, 3031, 3037, 3044, 3050, 3064, 3068, 3069, 3087, 3099, 3103, 3120, 3136, 3557, 3864
Zero-point energy: 7.257 eV
Entropy at 298.15 K (vibrations below 60 cm^-1 counted as 60): 480.3 J/(mol K)
Rotational constants (GHz): 0.924, 0.528, 0.436

31
C10H17NO2S
H -0.0757 -0.6314 2.0589
C -1.4827 -2.4662 0.0455
O 1.5949 -1.7934 0.7278
S -0.5317 -0.0207 -2.6492
H 1.9747 0.3441 1.6428
H -1.7777 -0.4269 1.7000
H -1.1440 -2.7243 -2.1045
N 1.0689 1.0677 -0.7354
H 1.6297 1.8836 2.4712
C 0.8132 -1.5725 -0.1709
O 3.0536 1.9820 0.9598
H 1.0920 -1.7598 -1.2188
H -0.7980 1.7480 2.0079
C -1.8235 -2.1998 -1.4334
C -0.7731 -0.2755 1.2985
C -0.6077 1.2277 1.0660
H 0.6810 2.8004 0.4210
H 2.0438 1.2336 -0.9409
C -0.6201 -1.1590 0.0672
H -2.8465 -2.3650 -1.7605
H -2.2321 -0.1133 -0.9596
H -0.5655 2.1095 -1.5394
H 3.8061 1.5617 1.3771
H -2.3492 -2.3564 0.6958
C 0.2259 1.4290 -1.8540
H -1.3900 1.5665 0.3829
H -0.9723 -3.3967 0.2864
C -1.3802 -0.7386 -1.2328
C 1.8634 1.4199 1.5086
C 0.7396 1.7066 0.5345
H 0.7831 1.9192 -2.6524

O=C[C@@]12CC[C@H](CO)NCS[C@@H]1CC2, C10H17NO2S

Harmonic vibrations (cm^-1): 46, 69, 83, 124, 135, 162, 190, 212, 239, 250, 288, 304, 322, 331, 354, 394, 429, 494, 503, 539, 582, 632, 669, 726, 746, 764, 818, 878, 889, 923, 926, 941, 960, 975, 1006, 1024, 1041, 1065, 1086, 1102, 1111, 1122, 1165, 1186, 1193, 1198, 1225, 1228, 1251, 1270, 1272, 1287, 1298, 1315, 1333, 1337, 1375, 1390, 1397, 1409, 1413, 1421, 1466, 1478, 1482, 1486, 1499, 1506, 1526, 1765, 2893, 2972, 2976, 3013, 3028, 3033, 3057, 3064, 3074, 3089, 3091, 3092, 3103, 3113, 3136, 3521, 3838
Zero-point energy: 7.235 eV
Entropy at 298.15 K (vibrations below 60 cm^-1 counted as 60): 490.5 J/(mol K)
Rotational constants (GHz): 0.898, 0.499, 0.398

31
C10H17NO2S
H 1.1614 -0.6080 -0.5970
H 2.8142 0.7978 1.0326
H -0.3545 0.6958 -1.8930
H 3.5777 -1.1984 -1.0384
S -0.1107 2.4355 -0.2691
C 1.5744 1.7866 -0.1747
O -1.1501 -1.6453 -1.8903
H 2.1836 2.6607 0.0496
H -2.6158 2.5482 -1.4535
H 0.6276 -1.1833 2.3414
C 0.2899 -1.1142 1.3044
N 1.8204 0.7818 0.8401
C -0.9605 1.0691 -1.0696
C 2.6433 -1.5092 0.6386
H -2.3310 -2.0793 -0.3238
H -2.7268 1.0233 -2.3552
H -3.0315 1.3469 0.6850
H -3.8027 0.0868 -0.3014
H 0.0652 -2.1341 0.9750
C -2.4100 1.4809 -1.4202
C -1.5465 -0.0315 -0.1305
C -2.9125 0.7052 -0.1867
C 1.4488 -0.5834 0.4638
H 2.3562 -2.5328 0.3862
H 1.8306 1.4411 -1.1842
C -1.6784 -1.3501 -0.8448
H -0.7766 0.7122 1.7067
H -1.7466 -0.7451 1.8695
C -0.9743 -0.2641 1.2621
O 3.7782 -1.0965 -0.1059
H 2.9571 -1.4967 1.6835

O=C[C@@]12CC[C@@H]1CN[C@H](C(F)(F)F)SC2, C9H12F3NOS

Harmonic vibrations (cm^-1): 47, 58, 66, 100, 126, 178, 199, 218, 232, 264, 285, 311, 330, 361, 387, 416, 480, 536, 545, 569, 628, 658, 695, 716, 721, 754, 799, 815, 861, 879, 910, 926, 942, 960, 984, 1048, 1078, 1103, 1125, 1144, 1155, 1192, 1199, 1219, 1233, 1258, 1264, 1269, 1290, 1294, 1309, 1320, 1348, 1383, 1391, 1416, 1417, 1454, 1482, 1485, 1497, 1508, 1774, 2894, 2983, 3016, 3055, 3064, 3069, 3072, 3075, 3120, 3135, 3139, 3560
Zero-point energy: 5.691 eV
Entropy at 298.15 K (vibrations below 60 cm^-1 counted as 60): 492.6 J/(mol K)
Rotational constants (GHz): 1.065, 0.358, 0.327

27
C9H12F3NOS
C -1.2892 -0.9539 0.5374
C -1.4818 0.2479 -1.5929
H 2.9293 -0.0124 0.8186
F 0.1627 0.0646 -3.3091
S -0.7653 1.7684 -0.9127
C 0.7788 0.6444 1.1032
F -1.6690 1.0950 -3.7848
H -0.3378 -0.6215 2.4134
C 2.0542 -0.1973 1.4391
O -0.1236 1.7198 3.0546
H 1.3752 -2.3175 1.8273
H 1.5252 1.9802 -0.4090
C 0.5370 1.7905 2.0476
H 2.3247 -0.1069 2.4898
C -0.0545 -0.6327 1.3593
H 1.0513 2.7362 1.7834
C 1.2240 -1.4696 1.1637
F -1.6671 -1.0457 -3.5483
C -1.1466 0.1002 -3.0716
H -2.5659 0.4187 -1.5477
H 1.1717 0.3641 -1.0127
H 1.3221 -1.7926 0.1282
C 0.8318 1.1404 -0.3325
H -1.4389 -1.7473 -1.3517
N -1.0344 -0.9372 -0.9047
H -2.1037 -0.2741 0.8057
H -1.6103 -1.9615 0.8064